**Calculated isomers (gas phase, 298.15 K)**

**C6H8O (±0.3 kcal/mol)**

isomer: relative enthalpy (kcal/mol)
- CCc1ccoc1: 0.0
- CC#C/C=C/OC: 42.7
- C=COCC#CC: 47.0
- C#CC[C@@H]1CCO1: 51.0

**C10H11NO2 (±0.6 kcal/mol)**

- C=Cc1cc(C)nc(C(=O)OC)c1: 0.0
- CC(=O)Oc1cc(C2CC2)ccn1: 5.5
- CC(=O)Oc1ccnc(C2CC2)c1: 6.7
- COC(=O)c1ccc(C2CC2)nc1: 6.7
- CC(=O)Oc1ccc(C2CC2)cn1: 6.9
- COC(=O)c1ccnc(C2CC2)c1: 7.5
- C=Cc1cc(C(C)=O)cc(OC)n1: 7.9
- CC(=O)Oc1ccc(C2CC2)nc1: 8.1
- COC(=O)c1cccnc1C1CC1: 9.9
- COC(=O)c1cc(C2CC2)ccn1: 10.8
- COC(=O)c1ccc(C2CC2)cn1: 12.8
- C=Cc1c(OCC)ccnc1C=O: 22.3

**C12H22O4S (±0.7 kcal/mol)**

- CC(=O)O[C@@H]1CC[C@H](S(C)(=O)=O)C[C@@H]1C(C)C: 0.0
- CC(C)O[C@@]1(CS(C)(=O)=O)[C@@H](C)CC[C@@H]1C=O: 29.4
- CCO[C@@H]1C[C@H](O)CCC[C@H]1S(=O)(=O)C1CC1: 50.2

**C11H19NO2 (±0.2 kcal/mol)**

- NC(=O)[C@@H]1C[C@@H]2CCC[C@H](CO)C[C@@H]21: 0.0
- NC(=O)[C@@H]1C[C@@H]2CCC[C@@H](CO)C[C@H]21: 1.1
- NC(=O)[C@@H]1C[C@@H]2CCC[C@@H](CO)C[C@@H]21: 1.4
- NC(=O)[C@@H]1C[C@H]2CCC[C@@H](CO)C[C@@H]21: 1.5

**C4H9FOS (±0.3 kcal/mol)**

- OCC[C@@H](F)CS: 0.0
- OCCC[C@@H](F)S: 1.4
- CSC[C@@H](O)CF: 1.8
- OC[C@@H](CF)CS: 3.1
- CO[C@@H](F)CSC: 4.3
- OCCSCCF: 5.1
- COC[C@@H](F)CS: 10.8
- C[S@@](=O)CCCF: 14.6

**C4H4F3NO3 (±0.5 kcal/mol)**

- CC(=O)N(C(=O)O)C(F)(F)F: 0.0
- O=CN[C@@H](C(=O)O)C(F)(F)F: 1.3
- O=C1N[C@@H](O)[C@H]1OC(F)(F)F: 28.2
- O=C1N[C@@H](OC(F)(F)F)[C@H]1O: 29.2
- O=C(O)N([C@@H]1CO1)C(F)(F)F: 34.0
- O=N[C@@H](CC(F)(F)F)C(=O)O: 57.2
- C=NOC(=O)COC(F)(F)F: 60.7
- O=C[C@@H](C[N+](=O)[O-])C(F)(F)F: 85.7